**Geometry (calculated, isolated molecules, Å, at the energy minimum)**

19
C5H9NO3S
O -3.199 -1.650 -1.732
H -1.705 -2.440 -2.814
H -0.192 -0.833 -1.642
H -2.446 -0.310 0.120
C -1.387 -0.546 0.112
S 1.634 0.977 0.278
O 3.025 0.741 0.526
H 0.047 2.504 1.085
C 1.128 2.425 1.144
N -0.691 -0.071 1.068
H 1.467 2.356 2.174
H 1.610 3.257 0.636
C -2.029 -1.863 -1.931
C -0.912 -1.391 -1.036
O 1.151 1.068 -1.072
H -0.377 -2.280 -0.687
H 1.063 -1.236 0.564
H 1.086 -0.369 2.117
C 0.727 -0.338 1.090
SMILES: CS(=O)(=O)C/N=C\CC=O